Distorted molecules, calculated forces (eV/Å, ±0.009) and positions (Å). Atoms in the order of the SMILES, hydrogens last

# C[C@@H]1C=C[C@@H](C(F)F)C=C1

Energy above the relaxed shape: 0.294 eV

atom Fx Fy Fz x y z
C1 0.902 -0.028 1.046 -0.480 1.874 1.927
C2 -1.103 0.614 0.392 0.444 0.975 1.080
C3 0.538 -1.340 0.038 0.270 1.361 -0.353
C4 -0.761 0.294 -1.274 -0.064 0.473 -1.285
C5 0.581 0.522 0.134 -0.436 -0.964 -1.060
C6 -0.614 -1.702 1.049 0.465 -1.833 -1.927
F7 0.644 1.131 0.203 0.065 -3.181 -1.761
F8 0.171 0.582 -0.876 0.251 -1.609 -3.217
C9 -0.024 -1.696 2.082 -0.265 -1.297 0.372
C10 -0.287 -0.424 -2.592 0.123 -0.455 1.365
H11 -0.234 0.254 -0.602 -0.329 1.628 3.001
H12 0.024 -0.072 0.003 -0.242 2.931 1.788
H13 -0.339 -0.180 -0.146 -1.517 1.727 1.677
H14 0.458 0.224 0.156 1.465 1.157 1.378
H15 -0.019 0.524 -0.058 0.539 2.354 -0.643
H16 0.131 0.151 0.262 -0.166 0.782 -2.327
H17 0.246 0.138 -0.043 -1.468 -1.180 -1.377
H18 -0.548 -0.095 -0.230 1.540 -1.755 -1.673
H19 0.208 1.372 -0.279 -0.472 -2.377 0.641
H20 0.025 -0.269 0.735 0.229 -0.808 2.359

Bond to hydrogen, length, relaxed length, force on H away from its neighbour:
C1–H11 1.112 1.090 -0.669
C1–H12 1.092 1.089 -0.065
C1–H13 1.077 1.090 0.385
C2–H14 1.079 1.096 0.514
C3–H15 1.069 1.084 0.498
C4–H16 1.092 1.082 -0.220
C5–H17 1.101 1.096 -0.245
C6–H18 1.107 1.091 -0.591
C9–H19 1.132 1.082 -1.413
C10–H20 1.060 1.084 0.781

# C[S@](=O)C[C@](O)(C#N)S(C)(=O)=O

Energy above the relaxed shape: 5.401 eV

atom Fx Fy Fz x y z
C1 -9.954 -3.110 -9.468 1.705 -1.640 2.061
S2 1.182 -1.053 -0.418 2.249 -1.080 0.480
O3 -0.084 0.830 -0.092 2.782 0.272 0.741
C4 3.566 -4.360 -3.513 0.701 -0.933 -0.477
C5 -1.019 5.553 -1.438 -0.024 0.209 -0.261
O6 -7.964 -0.482 -3.763 0.700 1.429 -0.608
C7 -7.253 2.978 10.307 -0.505 0.315 1.050
N8 5.725 -2.298 -8.005 -1.217 0.595 2.105
S9 -3.073 -3.903 6.236 -1.470 0.307 -1.459
C10 -2.589 -3.431 -7.148 -2.105 1.907 -1.197
O11 2.680 3.161 -2.337 -2.443 -0.711 -0.843
O12 1.030 -0.284 -3.547 -0.901 0.127 -2.704
H13 10.374 -2.082 8.459 2.345 -1.858 2.619
H14 -2.168 1.939 1.550 0.928 -1.081 2.375
H15 0.937 3.292 -0.397 1.231 -2.842 1.973
H16 -0.713 0.179 2.584 1.050 -0.999 -1.627
H17 -0.293 -0.627 0.026 0.125 -1.811 -0.258
H18 7.581 -0.320 4.012 1.451 1.387 -0.203
H19 -2.159 0.512 5.472 -2.332 1.931 -0.259
H20 1.655 0.864 2.609 -2.973 1.795 -2.059
H21 2.538 2.641 -1.127 -1.405 2.558 -1.484

Bond to hydrogen, length, relaxed length, force on H away from its neighbour:
C1–H13 0.877 1.086 13.476
C1–H14 1.007 1.085 3.231
C1–H15 1.295 1.089 -3.371
C4–H16 1.204 1.089 -2.685
C4–H17 1.073 1.090 0.676
O6–H18 0.854 0.979 8.582
C10–H19 0.965 1.088 5.837
C10–H20 1.228 1.087 -3.079
C10–H21 0.998 1.085 3.827

# CC/C(COC(F)(F)F)=N\C

Energy above the relaxed shape: 10.409 eV

atom Fx Fy Fz x y z
C1 1.988 -1.393 -5.829 -1.922 -0.775 -0.196
C2 -0.023 -5.877 1.360 -0.758 -0.069 -1.067
C3 4.431 -14.689 -7.276 0.011 0.697 -0.054
C4 3.855 -1.082 2.392 1.396 0.133 0.175
O5 -1.358 1.248 -1.193 1.243 -1.278 0.730
C6 14.569 47.416 -23.340 2.267 -2.150 0.913
F7 -0.608 -2.097 -0.582 3.048 -2.093 -0.231
F8 -0.868 -0.512 0.327 3.301 -1.397 1.732
F9 -12.194 -44.268 23.496 2.026 -2.950 1.381
N10 -3.920 18.047 5.419 -0.187 1.755 0.216
C11 -1.590 -6.701 2.417 -1.428 2.591 -0.140
H12 1.346 -1.692 2.727 -1.397 -1.366 0.428
H13 -0.377 0.877 0.648 -2.413 -1.498 -0.890
H14 -2.331 2.153 1.587 -2.490 -0.063 0.223
H15 -0.957 1.932 -1.878 -1.179 0.424 -1.852
H16 -1.106 2.302 1.709 -0.155 -0.983 -1.620
H17 -0.911 -0.386 -1.296 1.908 0.657 1.055
H18 -2.653 -0.380 1.463 2.248 0.183 -0.682
H19 1.176 0.194 -2.729 -2.015 2.619 0.918
H20 0.871 2.441 1.587 -2.029 1.892 -0.916
H21 0.659 2.463 -1.011 -1.134 3.514 -0.442

Bond to hydrogen, length, relaxed length, force on H away from its neighbour:
C1–H12 1.007 1.087 3.384
C1–H13 1.116 1.088 -0.805
C1–H14 1.003 1.090 3.513
C2–H15 1.018 1.090 2.779
C2–H16 1.227 1.090 -3.029
C4–H17 1.145 1.086 -1.580
C4–H18 1.209 1.092 -2.921
C11–H19 1.210 1.090 -2.952
C11–H20 1.205 1.091 -2.872
C11–H21 1.015 1.088 2.732

# Cc1cccc(O[N+](=O)[O-])c1

Energy above the relaxed shape: 1.133 eV

atom Fx Fy Fz x y z
C1 0.185 1.956 -2.723 2.048 1.028 1.503
C2 -0.531 7.155 3.446 0.887 0.718 0.595
C3 -1.477 0.540 -0.946 -0.149 1.699 0.450
C4 1.819 1.246 1.649 -1.281 1.470 -0.401
C5 0.851 -0.002 0.932 -1.377 0.276 -1.096
C6 0.889 0.048 -0.098 -0.391 -0.647 -0.887
O7 -0.322 0.483 0.531 -0.424 -1.874 -1.626
N8 -0.239 -0.224 4.363 -1.200 -2.895 -0.980
O9 0.020 0.687 -0.737 -1.285 -3.934 -1.555
O10 0.812 0.055 -3.489 -1.569 -2.676 0.225
C11 -1.484 -7.515 -3.712 0.746 -0.346 -0.078
H12 1.003 -2.188 1.313 2.447 0.162 1.868
H13 -0.666 -0.378 0.496 2.860 1.502 0.883
H14 -0.352 0.246 0.669 1.815 1.744 2.255
H15 0.495 -1.165 -0.138 -0.165 2.707 0.930
H16 0.064 -0.708 -0.306 -1.992 2.303 -0.438
H17 -1.567 -0.318 -1.201 -2.179 0.031 -1.697
H18 0.503 0.085 -0.047 1.384 -1.209 0.050

Bond to hydrogen, length, relaxed length, force on H away from its neighbour:
C1–H12 1.021 1.088 2.717
C1–H13 1.126 1.091 -0.912
C1–H14 1.064 1.088 0.715
C3–H15 1.117 1.082 -1.118
C4–H16 1.096 1.079 -0.569
C5–H17 1.032 1.081 1.993
C11–H18 1.081 1.081 0.223